Conformers, calculated (gas phase, atoms numbered as in the SMILES, hydrogens last, ±0.1 kcal/mol)

**CO[C@H]1NCO[C@H]2SCS[C@@H]2[C@H]1OC(F)(F)F**

conformer,shape,relative energy (kcal/mol)
1,C1-O2-C3-N4 66°; C11-C12-O13-C14 -97°; C12-O13-C14-F15 178°,0.00
2,C1-O2-C3-N4 66°; C11-C12-O13-C14 -116°; C12-O13-C14-F15 -60°,0.15
3,C1-O2-C3-N4 72°; C11-C12-O13-C14 -134°; C12-O13-C14-F15 62°,1.05
4,C1-O2-C3-N4 161°; C11-C12-O13-C14 -104°; C12-O13-C14-F15 61°,3.03
5,C1-O2-C3-N4 -31°; C11-C12-O13-C14 -98°; C12-O13-C14-F15 60°,3.69

**CO[C@H]1NCO[C@H]2SCS[C@@H]2[C@@H]1OC(F)(F)F**

conformer,shape,relative energy (kcal/mol)
1,C1-O2-C3-N4 67°; C11-C12-O13-C14 135°; C12-O13-C14-F15 -63°,0.00
2,C1-O2-C3-N4 70°; C11-C12-O13-C14 123°; C12-O13-C14-F15 -53°,0.42
3,C1-O2-C3-N4 72°; C11-C12-O13-C14 159°; C12-O13-C14-F15 77°,0.69
4,C1-O2-C3-N4 74°; C11-C12-O13-C14 130°; C12-O13-C14-F15 -61°,2.76